Distorted molecules, computed positions (pm) and forces (nN, ±0.014). Atoms in the order of the SMILES, hydrogens last

# CC#C/C=C/[C@H]1C[C@@H]1[S@@](C)=O

Energy above the relaxed shape: 437 zJ

C1: at (127.3, -299.4, -424.4); force (-4.141, 0.591, 8.222)
C2: at (113.8, -199.3, -297.8); force (2.952, -16.901, -19.602)
C3: at (96.1, -121.4, -220.3); force (0.114, 16.055, 17.965)
C4: at (110.7, -27.2, -104.2); force (-13.120, 0.238, -2.525)
C5: at (-18.3, 32.5, -60.0); force (13.033, -3.493, -0.784)
C6: at (-11.3, 124.3, 48.6); force (-1.646, 2.332, 2.137)
C7: at (-114.5, 235.1, 47.1); force (1.797, 2.463, 1.917)
C8: at (-133.2, 130.8, 148.3); force (-2.579, -5.619, -7.539)
S9: at (-104.9, 154.5, 307.2); force (1.966, 1.197, 7.099)
C10: at (-38.0, -11.9, 350.6); force (-3.303, 1.485, 0.390)
O11: at (14.8, 244.8, 315.9); force (-0.725, -0.327, -0.098)
H12: at (95.4, -254.8, -512.1); force (-0.469, 1.787, -2.542)
H13: at (224.4, -337.4, -425.9); force (2.315, -0.853, -0.377)
H14: at (53.1, -382.0, -400.7); force (1.719, 1.252, -0.639)
H15: at (191.8, -6.4, -44.9); force (3.491, 0.107, 1.057)
H16: at (-99.6, 7.4, -115.0); force (-4.110, -0.644, -1.985)
H17: at (85.7, 153.6, 95.3); force (-1.466, -0.744, -0.940)
H18: at (-183.1, 246.6, -32.7); force (-0.710, -0.205, -0.935)
H19: at (-76.3, 327.9, 91.3); force (-0.391, -0.353, -0.632)
H20: at (-214.0, 49.4, 126.6); force (2.292, 2.507, 0.818)
H21: at (42.8, -19.2, 281.1); force (0.967, -1.095, -0.142)
H22: at (-14.2, -2.9, 456.4); force (0.726, -0.066, -0.350)
H23: at (-122.5, -83.5, 342.0); force (1.288, 0.291, -0.513)

# NC(=O)/C=C/[C@H]1C[C@H]1CC(=O)O

Energy above the relaxed shape: 459 zJ

N1: at (-187.2, -243.1, -17.5); force (-2.942, -2.832, -8.098)
C2: at (-164.2, -207.7, -154.1); force (-4.811, 1.844, -4.214)
O3: at (-230.7, -257.4, -258.1); force (5.467, 2.612, 8.339)
C4: at (-81.1, -71.3, -176.5); force (-6.646, -7.580, 6.831)
C5: at (-75.4, 16.7, -81.4); force (3.960, 4.407, 1.111)
C6: at (22.6, 133.3, -84.2); force (-3.974, -1.807, -1.946)
C7: at (-18.9, 255.1, -10.5); force (-1.519, 4.233, 1.839)
C8: at (92.3, 171.4, 37.0); force (4.108, -2.928, 4.110)
C9: at (89.3, 74.9, 170.9); force (-4.616, 10.413, -2.628)
C10: at (129.7, -54.5, 155.8); force (10.245, -0.021, -3.262)
O11: at (72.3, -152.7, 155.6); force (-7.696, -9.193, 0.719)
O12: at (264.8, -61.9, 124.2); force (0.908, 0.073, -0.331)
H13: at (-119.8, -215.9, 47.4); force (1.987, -0.080, 2.019)
H14: at (-234.3, -337.3, -21.7); force (1.514, 2.428, 1.539)
H15: at (-40.5, -77.0, -264.1); force (4.288, 0.772, -7.806)
H16: at (-123.7, 12.7, 13.6); force (-1.005, -0.975, 0.457)
H17: at (71.0, 156.6, -175.2); force (0.753, -0.504, -1.393)
H18: at (6.8, 360.3, -51.6); force (-0.978, -3.240, 1.272)
H19: at (-110.2, 248.1, 54.4); force (1.233, 0.393, -1.609)
H20: at (193.3, 205.4, 19.4); force (0.034, 0.270, 0.128)
H21: at (-11.1, 87.4, 203.9); force (-1.674, -1.191, 0.413)
H22: at (139.4, 126.5, 246.6); force (2.367, 1.183, 1.574)
H23: at (287.1, -153.7, 94.8); force (-1.000, 1.727, 0.935)

# COC(=O)CSCCl

Energy above the relaxed shape: 501 zJ

C1: at (255.8, 29.8, -118.5); force (-5.636, -11.474, 16.771)
O2: at (118.3, 46.2, -127.1); force (0.496, 3.791, -3.419)
C3: at (46.3, -11.3, -34.9); force (-11.640, 12.571, -13.783)
O4: at (84.3, -82.5, 37.3); force (7.544, -15.030, 16.346)
C5: at (-105.7, 33.2, -60.2); force (4.800, 4.658, 5.656)
S6: at (-226.2, -78.8, -12.4); force (-2.079, -1.872, 0.613)
C7: at (-199.6, -75.4, 161.5); force (-4.535, -2.371, 4.724)
Cl8: at (-236.6, 76.0, 241.5); force (-0.413, 3.422, 0.433)
H9: at (300.6, 79.3, -177.4); force (8.660, 10.550, -13.483)
H10: at (279.6, -77.4, -124.4); force (0.159, 0.569, -0.383)
H11: at (297.6, 60.6, -13.9); force (-1.575, -0.710, -2.496)
H12: at (-113.1, 143.7, -11.1); force (-0.208, -4.079, -1.397)
H13: at (-110.3, 49.9, -160.1); force (-0.741, 0.628, -4.792)
H14: at (-99.1, -89.2, 191.6); force (1.335, -1.403, -0.135)
H15: at (-279.3, -137.2, 234.7); force (3.834, 0.751, -4.652)